## Calculated acidities (gas phase, 298.15 K, machine-learned potential, ±0.02 eV)

### NC(N(NB(O)O)c1cnns1)N(C(F)F)C1CCNC1

ion formed: atom, deprotonation enthalpy (eV)
NC(N(NB([O-])O)c1cnns1)N(C(F)F)C1CCNC1: O, 14.258
NC(N([N-]B(O)O)c1cnns1)N(C(F)F)C1CCNC1: N, 14.864
[NH-]C(N(NB(O)O)c1cnns1)N(C(F)F)C1CCNC1: N, 15.169
NC(N(NB(O)O)c1cnns1)N(C(F)F)C1CC[N-]C1: N, 16.125

### CC(=O)COc1cccc(C)c1

CC(=O)[CH-]Oc1cccc(C)c1: C, 15.574
[CH2-]C(=O)COc1cccc(C)c1: C, 15.607

### CC(OO)[N+](=O)[O-]

CC(O[O-])[N+](=O)[O-]: O, 15.384

### NNC(=NO)N1CC(NC(=O)n2cccn2)CN1

NNC(=NO)N1CC([N-]C(=O)n2cccn2)CN1: N, 14.857
NNC(=N[O-])N1CC(NC(=O)n2cccn2)CN1: O, 15.547
NNC(=NO)N1CC(NC(=O)n2cccn2)C[N-]1: N, 15.646
[NH-]NC(=NO)N1CC(NC(=O)n2cccn2)CN1: N, 16.247

### [O-][N+]#CO

[O-]C#[N+][O-]: O, 13.627